Bond dissociation enthalpies, calculated (gas phase, 298.15 K, some bonds left out, from a machine-learned potential, ±2 kJ/mol):

COCNC(N)=O:

bond: radicals formed, bond dissociation enthalpy (kJ/mol)
- N-H: COCNC([NH])=O + hydrogen atom ([H]), 456
- N-H: COC[N]C(N)=O + hydrogen atom ([H]), 442
- C-N: COCN[C]=O + amino radical ([NH2]), 408
- C-H: [CH2]OCNC(N)=O + hydrogen atom ([H]), 408
- C-H: CO[CH]NC(N)=O + hydrogen atom ([H]), 406
- C-N: COC[NH] + N[C]=O, 401
- C-N: [CH2]OC + [NH]C(N)=O, 389
- C-O: methyl radical ([CH3]) + NC(=O)NC[O], 355
- C-O: methoxy radical (C[O]) + [CH2]NC(N)=O, 351

CONC(=O)NB(O)O:

- B-O: CONC(=O)N[B]O + hydroxyl radical ([OH]), 632
- B-N: CONC([NH])=O + O[B]O, 583
- O-H: CONC(=O)NB([O])O + hydrogen atom ([H]), 506
- N-H: CONC(=O)[N]B(O)O + hydrogen atom ([H]), 500
- C-N: CON[C]=O + [NH]B(O)O, 476
- C-H: [CH2]ONC(=O)NB(O)O + hydrogen atom ([H]), 413
- N-H: CO[N]C(=O)NB(O)O + hydrogen atom ([H]), 366
- C-N: CO[NH] + O=[C]NB(O)O, 331
- N-O: methoxy radical (C[O]) + [NH]C(=O)NB(O)O, 255
- C-O: methyl radical ([CH3]) + [O]NC(=O)NB(O)O, 232

CONC(=O)NBr:

- C-H: [CH2]ONC(=O)NBr + hydrogen atom ([H]), 414
- N-H: CONC(=O)[N]Br + hydrogen atom ([H]), 402
- N-H: CO[N]C(=O)NBr + hydrogen atom ([H]), 364
- C-N: CON[C]=O + [NH]Br, 344
- N-O: methoxy radical (C[O]) + [NH]C(=O)NBr, 248
- C-O: methyl radical ([CH3]) + [O]NC(=O)NBr, 233
- Br-N: CONC([NH])=O + bromine atom ([Br]), 223

CONC(=O)NC(F)(F)F:

- C-F: CONC(=O)N[C](F)F + fluorine atom ([F]), 527
- N-H: CONC(=O)[N]C(F)(F)F + hydrogen atom ([H]), 474
- C-N: CONC([NH])=O + F[C](F)F, 434
- C-H: [CH2]ONC(=O)NC(F)(F)F + hydrogen atom ([H]), 414
- C-N: CON[C]=O + [NH]C(F)(F)F, 404
- N-H: CO[N]C(=O)NC(F)(F)F + hydrogen atom ([H]), 365
- C-N: CO[NH] + O=[C]NC(F)(F)F, 323
- N-O: methoxy radical (C[O]) + [NH]C(=O)NC(F)(F)F, 253
- C-O: methyl radical ([CH3]) + [O]NC(=O)NC(F)(F)F, 233

CONC(N)=O:

- N-H: CONC([NH])=O + hydrogen atom ([H]), 469
- C-N: CON[C]=O + amino radical ([NH2]), 416
- C-H: [CH2]ONC(N)=O + hydrogen atom ([H]), 411
- N-H: CO[N]C(N)=O + hydrogen atom ([H]), 364
- C-N: CO[NH] + N[C]=O, 318
- N-O: methoxy radical (C[O]) + [NH]C(N)=O, 250
- C-O: methyl radical ([CH3]) + NC(=O)N[O], 226

COc1ccc(NC(=O)Nc2ccccc2)cc1:

- C-H: COc1ccc(NC(=O)Nc2cc[c]cc2)cc1 + hydrogen atom ([H]), 474
- C-H: COc1[c]cc(NC(=O)Nc2ccccc2)cc1 + hydrogen atom ([H]), 471
- C-H: COc1c[c]c(NC(=O)Nc2ccccc2)cc1 + hydrogen atom ([H]), 471
- C-H: COc1ccc(NC(=O)Nc2c[c]ccc2)cc1 + hydrogen atom ([H]), 470
- C-H: COc1ccc(NC(=O)Nc2[c]cccc2)cc1 + hydrogen atom ([H]), 468
- C-N: COc1cc[c]cc1 + [NH]C(=O)Nc1ccccc1, 437
- C-N: COc1ccc(NC([NH])=O)cc1 + phenyl radical ([c]1ccccc1), 433
- C-O: methoxy radical (C[O]) + O=C(Nc1cc[c]cc1)Nc1ccccc1, 428
- C-H: [CH2]Oc1ccc(NC(=O)Nc2ccccc2)cc1 + hydrogen atom ([H]), 410
- N-H: COc1ccc(NC(=O)[N]c2ccccc2)cc1 + hydrogen atom ([H]), 381
- N-H: COc1ccc([N]C(=O)Nc2ccccc2)cc1 + hydrogen atom ([H]), 367
- C-N: COc1ccc(N[C]=O)cc1 + [NH]c1ccccc1, 338
- C-N: COc1ccc([NH])cc1 + O=[C]Nc1ccccc1, 330
- C-O: methyl radical ([CH3]) + [O]c1ccc(NC(=O)Nc2ccccc2)cc1, 256

CP(C)NC(=O)NCO:

- O-H: CP(C)NC(=O)NC[O] + hydrogen atom ([H]), 451
- N-H: CP(C)NC(=O)[N]CO + hydrogen atom ([H]), 449
- C-H: [CH2]P(C)NC(=O)NCO + hydrogen atom ([H]), 412
- C-N: CP(C)N[C]=O + [NH]CO, 402
- C-N: CP(C)NC([NH])=O + [CH2]O, 400
- C-H: CP(C)NC(=O)N[CH]O + hydrogen atom ([H]), 393
- C-O: [CH2]NC(=O)NP(C)C + hydroxyl radical ([OH]), 392
- N-H: CP(C)[N]C(=O)NCO + hydrogen atom ([H]), 381
- C-N: CP(C)[NH] + O=[C]NCO, 366
- N-P: C[P]C + [NH]C(=O)NCO, 365
- C-P: methyl radical ([CH3]) + C[P]NC(=O)NCO, 305

CP(C)NC(=O)NN:

- C-H: [CH2]P(C)NC(=O)NN + hydrogen atom ([H]), 412
- N-H: CP(C)[N]C(=O)NN + hydrogen atom ([H]), 380
- N-P: C[P]C + [NH]C(=O)NN, 361
- C-N: CP(C)[NH] + NN[C]=O, 357
- N-H: CP(C)NC(=O)N[NH] + hydrogen atom ([H]), 343
- N-H: CP(C)NC(=O)[N]N + hydrogen atom ([H]), 329
- C-N: CP(C)N[C]=O + [NH]N, 323
- N-N: CP(C)NC([NH])=O + amino radical ([NH2]), 306
- C-P: methyl radical ([CH3]) + C[P]NC(=O)NN, 305